## Computed bond lengths and angles (gas phase, atoms numbered as in the SMILES, hydrogens last)

### C#CCCSSCC

{"bond": "C1#C2", "length_angstrom": 1.205}
{"bond": "C2-C3", "length_angstrom": 1.461}
{"bond": "C3-C4", "length_angstrom": 1.526}
{"bond": "C4-S5", "length_angstrom": 1.813}
{"bond": "S5-S6", "length_angstrom": 2.033}
{"bond": "S6-C7", "length_angstrom": 1.818}
{"bond": "C7-C8", "length_angstrom": 1.516}
{"bond": "C1-H9", "length_angstrom": 1.061}
{"bond": "C3-H10", "length_angstrom": 1.090}
{"bond": "C3-H11", "length_angstrom": 1.091}
{"bond": "C4-H12", "length_angstrom": 1.091}
{"bond": "C4-H13", "length_angstrom": 1.089}
{"bond": "C7-H14", "length_angstrom": 1.089}
{"bond": "C7-H15", "length_angstrom": 1.091}
{"bond": "C8-H16", "length_angstrom": 1.088}
{"bond": "C8-H17", "length_angstrom": 1.090}
{"bond": "C8-H18", "length_angstrom": 1.089}

{"angle": "C1-C2-C3", "value_degrees": 177.9}
{"angle": "C2-C3-C4", "value_degrees": 111.1}
{"angle": "C3-C4-S5", "value_degrees": 112.9}
{"angle": "C4-S5-S6", "value_degrees": 102.7}
{"angle": "S5-S6-C7", "value_degrees": 102.8}
{"angle": "S6-C7-C8", "value_degrees": 113.5}

### O=Cc1cnc(-c2ccccc2)cn1

{"bond": "O1=C2", "length_angstrom": 1.209}
{"bond": "C2-C3", "length_angstrom": 1.484}
{"bond": "C3:C4", "length_angstrom": 1.392}
{"bond": "C4:N5", "length_angstrom": 1.329}
{"bond": "N5:C6", "length_angstrom": 1.340}
{"bond": "C6-C7", "length_angstrom": 1.475}
{"bond": "C7:C8", "length_angstrom": 1.397}
{"bond": "C8:C9", "length_angstrom": 1.388}
{"bond": "C9:C10", "length_angstrom": 1.392}
{"bond": "C10:C11", "length_angstrom": 1.390}
{"bond": "C11:C12", "length_angstrom": 1.389}
{"bond": "C6:C13", "length_angstrom": 1.403}
{"bond": "C13:N14", "length_angstrom": 1.327}
{"bond": "N14:C3", "length_angstrom": 1.336}
{"bond": "C12:C7", "length_angstrom": 1.397}
{"bond": "C2-H15", "length_angstrom": 1.101}
{"bond": "C4-H16", "length_angstrom": 1.081}
{"bond": "C8-H17", "length_angstrom": 1.080}
{"bond": "C9-H18", "length_angstrom": 1.081}
{"bond": "C10-H19", "length_angstrom": 1.081}
{"bond": "C11-H20", "length_angstrom": 1.080}
{"bond": "C12-H21", "length_angstrom": 1.081}
{"bond": "C13-H22", "length_angstrom": 1.081}

{"angle": "O1-C2-C3", "value_degrees": 123.4}
{"angle": "C2-C3-C4", "value_degrees": 121.9}
{"angle": "C2-C3-N14", "value_degrees": 116.3}
{"angle": "C4-C3-N14", "value_degrees": 121.8}
{"angle": "C3-C4-N5", "value_degrees": 121.9}
{"angle": "C4-N5-C6", "value_degrees": 116.9}
{"angle": "N5-C6-C7", "value_degrees": 117.7}
{"angle": "N5-C6-C13", "value_degrees": 120.6}
{"angle": "C7-C6-C13", "value_degrees": 121.7}
{"angle": "C6-C7-C8", "value_degrees": 119.6}
{"angle": "C6-C7-C12", "value_degrees": 121.1}
{"angle": "C8-C7-C12", "value_degrees": 119.2}
{"angle": "C7-C8-C9", "value_degrees": 120.3}
{"angle": "C8-C9-C10", "value_degrees": 120.2}

### C=CC/C(=N/CCC(=O)O)OC

{"bond": "C1=C2", "length_angstrom": 1.330}
{"bond": "C2-C3", "length_angstrom": 1.496}
{"bond": "C3-C4", "length_angstrom": 1.505}
{"bond": "C4=N5", "length_angstrom": 1.267}
{"bond": "N5-C6", "length_angstrom": 1.459}
{"bond": "C6-C7", "length_angstrom": 1.525}
{"bond": "C7-C8", "length_angstrom": 1.519}
{"bond": "C8=O9", "length_angstrom": 1.202}
{"bond": "C8-O10", "length_angstrom": 1.340}
{"bond": "C4-O11", "length_angstrom": 1.353}
{"bond": "O11-C12", "length_angstrom": 1.425}
{"bond": "C1-H13", "length_angstrom": 1.082}
{"bond": "C1-H14", "length_angstrom": 1.080}
{"bond": "C2-H15", "length_angstrom": 1.083}
{"bond": "C3-H16", "length_angstrom": 1.094}
{"bond": "C3-H17", "length_angstrom": 1.092}
{"bond": "C6-H18", "length_angstrom": 1.093}
{"bond": "C6-H19", "length_angstrom": 1.091}
{"bond": "C7-H20", "length_angstrom": 1.087}
{"bond": "C7-H21", "length_angstrom": 1.092}
{"bond": "O10-H22", "length_angstrom": 0.983}
{"bond": "C12-H23", "length_angstrom": 1.088}
{"bond": "C12-H24", "length_angstrom": 1.089}
{"bond": "C12-H25", "length_angstrom": 1.084}

{"angle": "C1-C2-C3", "value_degrees": 123.5}
{"angle": "C2-C3-C4", "value_degrees": 112.7}
{"angle": "C3-C4-N5", "value_degrees": 121.2}
{"angle": "C3-C4-O11", "value_degrees": 119.0}
{"angle": "N5-C4-O11", "value_degrees": 119.9}
{"angle": "C4-N5-C6", "value_degrees": 119.4}
{"angle": "N5-C6-C7", "value_degrees": 109.6}
{"angle": "C6-C7-C8", "value_degrees": 115.2}
{"angle": "C7-C8-O9", "value_degrees": 122.9}
{"angle": "C7-C8-O10", "value_degrees": 115.6}
{"angle": "O9-C8-O10", "value_degrees": 121.4}
{"angle": "C4-O11-C12", "value_degrees": 119.7}

### C=CC/C(=N\CCC(=O)O)OC

{"bond": "C1=C2", "length_angstrom": 1.331}
{"bond": "C2-C3", "length_angstrom": 1.504}
{"bond": "C3-C4", "length_angstrom": 1.503}
{"bond": "C4=N5", "length_angstrom": 1.268}
{"bond": "N5-C6", "length_angstrom": 1.450}
{"bond": "C6-C7", "length_angstrom": 1.518}
{"bond": "C7-C8", "length_angstrom": 1.503}
{"bond": "C8=O9", "length_angstrom": 1.205}
{"bond": "C8-O10", "length_angstrom": 1.348}
{"bond": "C4-O11", "length_angstrom": 1.349}
{"bond": "O11-C12", "length_angstrom": 1.425}
{"bond": "C1-H13", "length_angstrom": 1.082}
{"bond": "C1-H14", "length_angstrom": 1.080}
{"bond": "C2-H15", "length_angstrom": 1.084}
{"bond": "C3-H16", "length_angstrom": 1.090}
{"bond": "C3-H17", "length_angstrom": 1.091}
{"bond": "C6-H18", "length_angstrom": 1.091}
{"bond": "C6-H19", "length_angstrom": 1.091}
{"bond": "C7-H20", "length_angstrom": 1.088}
{"bond": "C7-H21", "length_angstrom": 1.092}
{"bond": "O10-H22", "length_angstrom": 0.965}
{"bond": "C12-H23", "length_angstrom": 1.085}
{"bond": "C12-H24", "length_angstrom": 1.088}
{"bond": "C12-H25", "length_angstrom": 1.088}

{"angle": "C1-C2-C3", "value_degrees": 126.0}
{"angle": "C2-C3-C4", "value_degrees": 113.8}
{"angle": "C3-C4-N5", "value_degrees": 129.1}
{"angle": "C3-C4-O11", "value_degrees": 110.6}
{"angle": "N5-C4-O11", "value_degrees": 120.2}
{"angle": "C4-N5-C6", "value_degrees": 119.5}
{"angle": "N5-C6-C7", "value_degrees": 109.3}
{"angle": "C6-C7-C8", "value_degrees": 111.9}
{"angle": "C7-C8-O9", "value_degrees": 125.7}
{"angle": "C7-C8-O10", "value_degrees": 112.0}
{"angle": "O9-C8-O10", "value_degrees": 122.3}
{"angle": "C4-O11-C12", "value_degrees": 115.7}